Conformers, computed (gas phase, atoms numbered as in the SMILES, hydrogens last, machine-learned potential, ±0.1 kcal/mol)

CC(C)[C@@H](O)[C@H](O)Cc1ccc(F)cc1

conformer	shape	energy above the lowest (kcal/mol)
1	C1-C2-C4-O5 60°; C2-C4-O5-H24 73°; C2-C4-C6-O7 -62°; C4-C6-O7-H26 -170°; C4-C6-C8-C9 177°	0.00
2	C1-C2-C4-O5 174°; C2-C4-O5-H24 -166°; C2-C4-C6-O7 -76°; C4-C6-O7-H26 -30°; C4-C6-C8-C9 57°; hydrogen bond O7-H···O5 2.05 Å	0.68
3	C1-C2-C4-O5 63°; C2-C4-O5-H24 -160°; C2-C4-C6-O7 -86°; C4-C6-O7-H26 -23°; C4-C6-C8-C9 56°; hydrogen bond O7-H···O5 2.01 Å	0.73
4	C1-C2-C4-O5 58°; C2-C4-O5-H24 81°; C2-C4-C6-O7 -65°; C4-C6-O7-H26 71°; C4-C6-C8-C9 -63°	0.87
5	C1-C2-C4-O5 59°; C2-C4-O5-H24 -73°; C2-C4-C6-O7 -179°; C4-C6-O7-H26 49°; C4-C6-C8-C9 -170°; hydrogen bond O7-H···O5 2.16 Å	1.42

NC(=O)c1cccc2c(C(F)F)cncc12

conformer	shape	energy above the lowest (kcal/mol)
1	H17-N1-C2-O3 -164°; N1-C2-C4-C5 42°; C8-C9-C10-F11 59°	0.00
2	H17-N1-C2-O3 -164°; N1-C2-C4-C5 43°; C8-C9-C10-F11 -65°	1.05
3	H17-N1-C2-O3 163°; N1-C2-C4-C5 134°; C8-C9-C10-F11 59°	1.10
4	H17-N1-C2-O3 8°; N1-C2-C4-C5 134°; C8-C9-C10-F11 177°	1.91